## Electron affinities of radicals, computed (isolated molecules, 298.15 K, from a machine-learned potential, ±1.9 kJ/mol)

{"radical": "C#CCC([NH])COC", "anion": "C#CCC([NH-])COC", "electron_affinity_kj_per_mol": 113.9}
{"radical": "CSCN=C[CH]C#N", "anion": "CSCN=C[CH-]C#N", "electron_affinity_kj_per_mol": 246.8}
{"radical": "[C]#CCC(N)COC", "anion": "[C-]#CCC(N)COC", "electron_affinity_kj_per_mol": 299.4}
{"radical": "[C]#Cc1ccc2ccc(C(C)(C)C)nc2c1", "anion": "[C-]#Cc1ccc2ccc(C(C)(C)C)nc2c1", "electron_affinity_kj_per_mol": 322.4}